Geometry (computed, gas phase, Å, at the energy minimum)

O=C(O)/C=C\C=C\CO, C6H8O3

17
C6H8O3
H -0.317 -0.523 2.067
C 1.851 -1.732 -1.211
C -1.245 1.209 1.397
C 1.080 -1.306 -0.006
H 1.149 -1.952 0.864
O 1.481 -3.039 -1.633
C -1.529 2.225 0.370
H 0.220 0.432 -0.835
O -2.377 3.161 0.850
H 2.913 -1.796 -0.982
C 0.305 -0.211 0.029
H 0.543 -3.026 -1.832
H 1.721 -1.004 -2.016
H -2.519 3.787 0.129
O -1.100 2.272 -0.758
H -1.739 1.356 2.345
C -0.435 0.148 1.223

Rotational constants (GHz): 5.016, 0.581, 0.537

O=C(O)/C=C/C=C/OC(F)(F)F, C6H5F3O3

17
C6H5F3O3
O -3.625 0.333 -0.847
H -1.649 -2.187 -0.024
O -4.046 -1.855 -0.593
C 0.470 -0.468 0.180
F 3.591 1.868 -0.631
C -3.234 -0.777 -0.586
C -1.855 -1.146 -0.228
H 0.780 -1.481 0.397
C 3.525 1.279 0.562
C -0.906 -0.201 -0.162
H 1.142 1.554 0.029
C 1.368 0.517 0.231
F 4.718 0.829 0.884
F 3.163 2.213 1.440
O 2.674 0.229 0.561
H -1.194 0.821 -0.379
H -4.922 -1.529 -0.834

Rotational constants (GHz): 3.488, 0.252, 0.245

O=C(O)/C=C/C=C\OC(F)(F)F, C6H5F3O3

17
C6H5F3O3
F -2.213 -0.530 -3.362
O 0.329 -1.052 3.213
H 1.244 0.223 4.852
H 0.642 1.961 -0.656
O -0.746 -0.852 -1.722
H 1.171 1.824 1.816
F -1.664 -2.517 -2.736
C 0.274 0.270 0.678
C 0.752 0.066 3.061
O 1.288 0.786 4.070
C 0.251 0.956 -0.594
C -0.231 0.428 -1.722
H -0.246 0.946 -2.669
H -0.121 -0.737 0.731
F -0.274 -1.303 -3.848
C 0.761 0.824 1.797
C -1.219 -1.292 -2.908

Rotational constants (GHz): 2.541, 0.304, 0.285

O=C(O)/C=C\C=C\OC(F)(F)F, C6H5F3O3

17
C6H5F3O3
F -1.748 -4.228 -0.531
H 1.707 0.378 1.003
O -1.050 2.566 -0.978
C -0.000 -1.369 0.181
O -0.958 -2.237 -0.294
H 0.812 -1.815 0.738
H -0.948 0.328 -0.621
C -0.057 2.971 -0.423
H 1.766 2.731 0.729
C -0.757 -3.541 -0.007
F -0.726 -3.764 1.307
C 0.947 2.175 0.299
H -0.432 4.737 -0.886
O 0.266 4.282 -0.399
C 0.899 0.838 0.446
F 0.394 -3.992 -0.506
C -0.114 -0.061 -0.058

Rotational constants (GHz): 3.070, 0.290, 0.278

O=C(O)/C=C/C=C/[SiH3], C5H8O2Si

16
C5H8O2Si
Si 0.399 3.452 0.507
C 0.379 1.630 0.854
H 1.756 3.999 0.698
O -0.036 -3.530 0.695
O -0.708 -3.824 -1.425
H -0.516 4.164 1.420
H 0.661 1.261 1.837
C -0.333 -3.062 -0.375
H -0.029 3.664 -0.889
C 0.010 -0.713 0.194
H -0.630 -1.357 -1.726
C 0.028 0.713 -0.067
C -0.339 -1.630 -0.721
H 0.293 -1.055 1.183
H -0.263 1.027 -1.065
H -0.673 -4.738 -1.117

Rotational constants (GHz): 8.311, 0.480, 0.456